Bond lengths and angles (computed, isolated molecules, atoms numbered as in the SMILES, hydrogens last)

COc1cccc(C(=O)NCC(C)C)c1

| bond | length (Å) |
| --- | --- |
| C1-O2 | 1.416 |
| O2-C3 | 1.357 |
| C3:C4 | 1.398 |
| C4:C5 | 1.383 |
| C5:C6 | 1.394 |
| C6:C7 | 1.390 |
| C7-C8 | 1.498 |
| C8=O9 | 1.222 |
| C8-N10 | 1.357 |
| N10-C11 | 1.450 |
| C11-C12 | 1.527 |
| C12-C13 | 1.522 |
| C12-C14 | 1.522 |
| C7:C15 | 1.397 |
| C15:C3 | 1.389 |

| angle | value (degrees) |
| --- | --- |
| C1-O2-C3 | 116.7 |
| O2-C3-C4 | 115.7 |
| O2-C3-C15 | 124.2 |
| C4-C3-C15 | 120.0 |
| C3-C4-C5 | 119.9 |
| C4-C5-C6 | 120.6 |
| C5-C6-C7 | 119.4 |
| C6-C7-C8 | 123.1 |
| C6-C7-C15 | 120.5 |
| C8-C7-C15 | 116.4 |
| C7-C8-O9 | 121.7 |
| C7-C8-N10 | 116.0 |
| O9-C8-N10 | 122.3 |
| C8-N10-C11 | 120.6 |

CO/C=C/[C@@H](O)CO

| bond | length (Å) |
| --- | --- |
| C1-O2 | 1.416 |
| O2-C3 | 1.348 |
| C3=C4 | 1.337 |
| C4-C5 | 1.492 |
| C5-O6 | 1.432 |
| C5-C7 | 1.516 |
| C7-O8 | 1.411 |

| angle | value (degrees) |
| --- | --- |
| C1-O2-C3 | 115.7 |
| O2-C3-C4 | 128.0 |
| C3-C4-C5 | 120.8 |
| C4-C5-O6 | 111.7 |
| C4-C5-C7 | 112.2 |
| O6-C5-C7 | 104.5 |
| C5-C7-O8 | 111.5 |

CO/C=C\[C@@H](O)CO

| bond | length (Å) |
| --- | --- |
| C1-O2 | 1.420 |
| O2-C3 | 1.368 |
| C3=C4 | 1.333 |
| C4-C5 | 1.506 |
| C5-O6 | 1.422 |
| C5-C7 | 1.518 |
| C7-O8 | 1.418 |

| angle | value (degrees) |
| --- | --- |
| C1-O2-C3 | 113.9 |
| O2-C3-C4 | 124.5 |
| C3-C4-C5 | 130.7 |
| C4-C5-O6 | 109.4 |
| C4-C5-C7 | 116.2 |
| O6-C5-C7 | 109.2 |
| C5-C7-O8 | 111.1 |

CC/C(=C/C=N/O)[C@@](Cl)(Cc1nccs1)OC(=O)OC

| bond | length (Å) |
| --- | --- |
| C1-C2 | 1.519 |
| C2-C3 | 1.507 |
| C3=C4 | 1.344 |
| C4-C5 | 1.451 |
| C5=N6 | 1.283 |
| N6-O7 | 1.398 |
| C3-C8 | 1.517 |
| C8-Cl9 | 1.807 |
| C8-C10 | 1.539 |
| C10-C11 | 1.494 |
| C11:N12 | 1.304 |
| N12:C13 | 1.371 |
| C13:C14 | 1.363 |
| C14:S15 | 1.708 |
| C8-O16 | 1.413 |
| O16-C17 | 1.353 |
| C17=O18 | 1.195 |
| C17-O19 | 1.328 |
| O19-C20 | 1.434 |
| S15:C11 | 1.728 |

| angle | value (degrees) |
| --- | --- |
| C1-C2-C3 | 115.6 |
| C2-C3-C4 | 121.0 |
| C2-C3-C8 | 115.6 |
| C4-C3-C8 | 123.1 |
| C3-C4-C5 | 130.1 |
| C4-C5-N6 | 116.6 |
| C5-N6-O7 | 110.2 |
| C3-C8-Cl9 | 111.8 |
| C3-C8-C10 | 112.1 |
| C3-C8-O16 | 114.4 |
| Cl9-C8-C10 | 105.0 |
| Cl9-C8-O16 | 107.8 |
| C10-C8-O16 | 105.1 |
| C8-C10-C11 | 114.0 |